# Computed enthalpies of homolysis (gas phase, 298.15 K, from a machine-learned potential, ±0.5 kcal/mol)

## CC(=O)OCC#CCOC(C)=O

bond	radicals formed	enthalpy of homolysis (kcal/mol)
C-C	[CH3] + CC(=O)OCC#CCO[C]=O	94.7
C-O	C[C]=O + CC(=O)OCC#CC[O]	100.0
C-O	CC([O])=O + [CH2]C#CCOC(C)=O	74.4
C-C	[CH2]OC(C)=O + [C]#CCOC(C)=O	121.7
C-H	[CH2]C(=O)OCC#CCOC(C)=O + [H]	98.6
C-H	CC(=O)O[CH]C#CCOC(C)=O + [H]	87.1

## COC1CC(COc2nc(Cl)c(Br)n2C(C)=O)C1

bond	radicals formed	enthalpy of homolysis (kcal/mol)
C-O	[CH3] + CC(=O)n1c(OCC2CC([O])C2)nc(Cl)c1Br	83.9
C-O	C[O] + CC(=O)n1c(OCC2C[CH]C2)nc(Cl)c1Br	90.2
C-C	COC1C[CH]C1 + [CH2]Oc1nc(Cl)c(Br)n1C(C)=O	93.9
C-O	[CH2]C1CC(OC)C1 + CC(=O)n1c([O])nc(Cl)c1Br	55.4
C-O	COC1CC(C[O])C1 + CC(=O)n1[c]nc(Cl)c1Br	109.8
C-Cl	COC1CC(COc2n[c]c(Br)n2C(C)=O)C1 + [Cl]	101.3
C-Br	COC1CC(COc2nc(Cl)[c]n2C(C)=O)C1 + [Br]	84.7
C-N	COC1CC(COC2=NC(Cl)=C(Br)[N]2)C1 + C[C]=O	64.6
C-C	COC1CC(COc2nc(Cl)c(Br)n2[C]=O)C1 + [CH3]	89.9
C-H	[CH2]OC1CC(COc2nc(Cl)c(Br)n2C(C)=O)C1 + [H]	97.0
C-H	CO[C]1CC(COc2nc(Cl)c(Br)n2C(C)=O)C1 + [H]	97.0
C-H	COC1[CH]C(COc2nc(Cl)c(Br)n2C(C)=O)C1 + [H]	101.0
C-H	COC1C[C](COc2nc(Cl)c(Br)n2C(C)=O)C1 + [H]	98.8
C-H	COC1CC([CH]Oc2nc(Cl)c(Br)n2C(C)=O)C1 + [H]	98.5
C-H	[CH2]C(=O)n1c(OCC2CC(OC)C2)nc(Cl)c1Br + [H]	98.3

## C#CN1CC(S(C)(=O)=O)CC1=O

bond	radicals formed	enthalpy of homolysis (kcal/mol)
C-N	[C]#C + CS(=O)(=O)C1C[N]C(=O)C1	123.3
C-S	C#CN1C[CH]CC1=O + C[S](=O)=O	68.9
C-S	C#CN1CC([S](=O)=O)CC1=O + [CH3]	73.0
C-H	[C]#CN1CC(S(C)(=O)=O)CC1=O + [H]	125.0
C-H	C#CN1[CH]C(S(C)(=O)=O)CC1=O + [H]	93.1
C-H	C#CN1C[C](S(C)(=O)=O)CC1=O + [H]	98.6
C-H	C#CN1CC(S([CH2])(=O)=O)CC1=O + [H]	104.8
C-H	C#CN1CC(S(C)(=O)=O)[CH]C1=O + [H]	94.4

## CC(=O)C1CC(Cc2ccccc2)OC1=O

bond	radicals formed	enthalpy of homolysis (kcal/mol)
C-C	[CH3] + O=[C]C1CC(Cc2ccccc2)OC1=O	88.4
C-C	C[C]=O + O=C1[CH]CC(Cc2ccccc2)O1	79.3
C-C	CC(=O)C1C[CH]OC1=O + [CH2]c1ccccc1	79.9
C-C	[CH2]C1CC(C(C)=O)C(=O)O1 + [c]1ccccc1	105.8
C-H	[CH2]C(=O)C1CC(Cc2ccccc2)OC1=O + [H]	96.4
C-H	CC(=O)[C]1CC(Cc2ccccc2)OC1=O + [H]	88.8
C-H	CC(=O)C1[CH]C(Cc2ccccc2)OC1=O + [H]	99.6
C-H	CC(=O)C1C[C](Cc2ccccc2)OC1=O + [H]	97.9
C-H	CC(=O)C1CC([CH]c2ccccc2)OC1=O + [H]	92.3
C-H	CC(=O)C1CC(Cc2[c]cccc2)OC1=O + [H]	113.3
C-H	CC(=O)C1CC(Cc2c[c]ccc2)OC1=O + [H]	112.9
C-H	CC(=O)C1CC(Cc2cc[c]cc2)OC1=O + [H]	113.0

## CS(=O)(=O)c1cccc(CCl)c1

bond	radicals formed	enthalpy of homolysis (kcal/mol)
C-S	[CH3] + O=[S](=O)c1cccc(CCl)c1	72.2
C-S	C[S](=O)=O + ClCc1c[c]ccc1	82.9
C-C	CS(=O)(=O)c1c[c]ccc1 + [CH2]Cl	101.0
C-Cl	[CH2]c1cccc(S(C)(=O)=O)c1 + [Cl]	71.5
C-H	[CH2]S(=O)(=O)c1cccc(CCl)c1 + [H]	104.4
C-H	CS(=O)(=O)c1[c]ccc(CCl)c1 + [H]	114.8
C-H	CS(=O)(=O)c1c[c]cc(CCl)c1 + [H]	113.4
C-H	CS(=O)(=O)c1cc[c]c(CCl)c1 + [H]	113.5
C-H	CS(=O)(=O)c1cccc([CH]Cl)c1 + [H]	86.6
C-H	CS(=O)(=O)c1[c]c(CCl)ccc1 + [H]	114.8

## CSC1C=CC=CC=C1

bond	radicals formed	enthalpy of homolysis (kcal/mol)
C-S	[CH3] + [S]C1C=CC=CC=C1	74.6
C-S	C[S] + [CH]1C=CC=CC=C1	46.7
C-H	[CH2]SC1C=CC=CC=C1 + [H]	93.7
C-H	CS[C]1C=CC=CC=C1 + [H]	73.2
C-H	CSC1[C]=CC=CC=C1 + [H]	108.4
C-H	CSC1C=[C]C=CC=C1 + [H]	107.4
C-H	CSC1C=C[C]=CC=C1 + [H]	108.3